Computed dissociation curves (isolated molecules, molecules kept rigid in the shapes that they have in contact, zero with the same shapes far apart, machine-learned potential, ±0.1 kcal/mol)

ClC[C@@H]1CCO1 and methylamine (CN), O···N:

| distance (Å) | energy (kcal/mol) |
| --- | --- |
| 2.61 | -2.4 |
| 2.81 | -4.6 |
| 3.01 | -5.1 |
| 3.21 | -4.8 |
| 3.41 | -4.2 |
| 3.71 | -3.3 |
| 4.01 | -2.5 |
| 4.51 | -1.5 |
| 5.01 | -0.9 |
| 6.01 | -0.3 |
| 7.01 | -0.1 |
| 9.01 | 0.0 |

dimethyl carbonate (COC(=O)OC) and acetaldehyde (CC=O), O···C:

| distance (Å) | energy (kcal/mol) |
| --- | --- |
| 2.55 | -2.5 |
| 2.75 | -4.3 |
| 2.95 | -4.7 |
| 3.15 | -4.5 |
| 3.35 | -4.0 |
| 3.65 | -3.2 |
| 3.95 | -2.5 |
| 4.45 | -1.6 |
| 4.95 | -1.1 |
| 5.95 | -0.5 |
| 6.95 | -0.3 |
| 8.95 | -0.1 |

OB(O)OCBr and fluorobenzene (Fc1ccccc1), B···C:

| distance (Å) | energy (kcal/mol) |
| --- | --- |
| 3.27 | -2.6 |
| 3.47 | -5.8 |
| 3.67 | -6.5 |
| 3.87 | -6.1 |
| 4.07 | -5.4 |
| 4.37 | -4.2 |
| 4.67 | -3.2 |
| 5.17 | -2.1 |
| 5.67 | -1.4 |
| 6.67 | -0.7 |
| 7.67 | -0.4 |
| 9.67 | -0.2 |

c1cnc[nH]1 and uracil (O=c1cc[nH]c(=O)[nH]1), N···H:

| distance (Å) | energy (kcal/mol) |
| --- | --- |
| 1.43 | -4.0 |
| 1.63 | -10.8 |
| 1.83 | -12.3 |
| 2.03 | -11.5 |
| 2.23 | -9.9 |
| 2.53 | -7.3 |
| 2.83 | -5.2 |
| 3.33 | -2.9 |
| 3.83 | -1.6 |
| 4.83 | -0.5 |
| 5.83 | -0.2 |
| 7.83 | 0.0 |

dimethylamine (CNC) and glyoxal (O=CC=O), N···C:

| distance (Å) | energy (kcal/mol) |
| --- | --- |
| 2.23 | -4.2 |
| 2.43 | -7.5 |
| 2.63 | -8.2 |
| 2.83 | -7.8 |
| 3.03 | -6.9 |
| 3.33 | -5.3 |
| 3.63 | -4.0 |
| 4.13 | -2.4 |
| 4.63 | -1.5 |
| 5.63 | -0.6 |
| 6.63 | -0.3 |
| 8.63 | -0.1 |

C=C[S@@](C)=O and acetylene (C#C), O···H:

| distance (Å) | energy (kcal/mol) |
| --- | --- |
| 1.72 | -1.9 |
| 1.92 | -4.2 |
| 2.12 | -4.7 |
| 2.32 | -4.5 |
| 2.52 | -3.9 |
| 2.82 | -3.0 |
| 3.12 | -2.3 |
| 3.62 | -1.4 |
| 4.12 | -0.9 |
| 5.12 | -0.4 |
| 6.12 | -0.2 |
| 8.12 | -0.1 |